**Deprotonation enthalpies (calculated, gas phase, 298.15 K, from a machine-learned potential, ±0.02 eV)**

**C#CCC1OC1F**

ion formed: atom, deprotonation enthalpy (eV)
[C-]#CCC1OC1F: C, 16.133

**CC(=O)C1OC1C#N**

[CH2-]C(=O)C1OC1C#N: C, 15.172
CC(=O)C1O[C-]1C#N: C, 15.530
CC(=O)[C-]1OC1C#N: C, 15.692

**CC(=O)C1OC1C(=O)O**

CC(=O)C1OC1C(=O)[O-]: O, 14.353
CC(=O)[C-]1OC1C(=O)O: C, 15.525
CC(=O)C1O[C-]1C(=O)O: C, 15.790

**CC(=O)C1OC1O**

[CH2-]C(=O)C1OC1O: C, 15.098
CC(=O)[C-]1OC1O: C, 16.105

**CN(C)C1OC1S**

CN(C)C1OC1[S-]: S, 14.908

**COC(=O)C1OC1C**

COC(=O)[C-]1OC1C: C, 16.519

**COCC1OC1C#N**

COCC1O[C-]1C#N: C, 15.883